Computed positions (Å) and forces (eV/Å, ±0.009), distorted molecules. Atoms in the order of the SMILES, hydrogens last

CN(Cc1ccc(C(F)(F)F)cc1)C(=O)CCCl:

Energy above the relaxed shape: 10.780 eV

atom x y z Fx Fy Fz
C1 1.190 -0.327 -2.016 3.971 4.182 0.812
N2 0.399 0.695 -1.559 -4.359 2.806 -0.510
C3 0.872 1.578 -0.580 -12.214 -2.274 5.565
C4 0.777 0.711 0.851 -3.432 1.530 -1.675
C5 1.974 0.330 1.424 -5.060 -2.501 2.812
C6 1.859 -0.465 2.608 -0.960 2.834 0.474
C7 0.576 -0.564 3.258 9.664 -3.398 2.366
C8 0.660 -1.428 4.603 -0.458 -3.729 -2.997
F9 -0.240 -2.524 4.320 1.783 1.593 0.991
F10 0.205 -0.823 5.617 -0.108 0.756 1.647
F11 1.931 -2.131 5.003 -3.349 2.564 -1.517
C12 -0.463 -0.375 2.539 -11.852 1.132 -0.274
C13 -0.686 0.408 1.405 5.972 0.620 -2.579
C14 -1.068 0.938 -1.947 19.145 -19.425 -11.092
O15 -1.594 1.684 -1.485 -15.134 18.570 11.147
C16 -1.298 0.043 -3.129 -0.316 4.036 -3.776
C17 -2.681 0.265 -3.517 -3.609 3.365 -2.760
Cl18 -3.327 -0.758 -4.923 0.734 0.178 0.940
H19 0.818 -0.807 -2.765 -2.382 -3.014 -4.286
H20 2.146 0.118 -2.382 -0.275 -0.272 -0.103
H21 1.489 -0.929 -1.278 0.884 -2.824 2.921
H22 -0.083 2.419 -0.221 3.625 -1.782 -1.956
H23 1.779 1.728 -0.572 9.000 2.859 -0.867
H24 2.830 0.691 1.070 3.513 0.967 -1.438
H25 2.715 -0.555 3.221 0.908 -0.751 0.359
H26 -1.509 -0.675 3.123 2.459 0.555 -1.476
H27 -1.532 0.814 0.711 1.312 -1.328 2.135
H28 -1.336 -0.911 -3.103 0.262 -6.886 2.526
H29 -0.644 -0.081 -4.073 -0.222 2.041 1.338
H30 -3.310 0.025 -2.654 -0.262 0.321 -0.460
H31 -2.947 1.376 -3.981 0.762 -2.727 1.730

C=C[C@@H](COC)S/C=C/C(=O)O:

Energy above the relaxed shape: 0.153 eV

atom x y z Fx Fy Fz
C1 -2.164 -0.278 1.317 -0.012 0.009 -0.023
C2 -0.956 0.282 1.273 0.037 0.029 0.056
C3 -0.343 0.798 0.014 0.055 0.022 -0.114
C4 0.096 2.247 0.118 0.920 0.662 -1.834
O5 1.077 2.350 1.120 -0.087 0.025 -0.194
C6 1.566 3.668 1.238 -0.008 0.017 -0.014
S7 1.133 -0.185 -0.443 -0.009 -0.007 -0.007
C8 0.354 -1.666 -0.887 0.004 0.015 0.022
C9 0.992 -2.699 -1.459 -0.001 -0.005 -0.006
C10 0.312 -3.953 -1.789 0.028 0.014 0.002
O11 0.855 -4.909 -2.290 -0.008 -0.005 -0.005
O12 -1.008 -3.959 -1.484 -0.016 -0.009 -0.004
H13 -2.771 -0.375 0.425 -0.006 -0.004 -0.004
H14 -2.579 -0.649 2.242 -0.002 -0.007 0.015
H15 -0.351 0.373 2.167 -0.012 -0.007 -0.022
H16 -1.052 0.719 -0.811 0.005 0.006 0.003
H17 -0.775 2.865 0.368 0.048 0.049 -0.089
H18 0.537 2.620 -0.942 -0.928 -0.766 2.188
H19 2.317 3.664 2.020 0.009 -0.002 0.020
H20 0.764 4.362 1.508 0.003 -0.007 -0.002
H21 2.020 4.002 0.300 -0.014 -0.020 0.009
H22 -0.699 -1.745 -0.647 -0.005 -0.006 -0.002
H23 2.043 -2.669 -1.704 -0.003 -0.004 -0.001
H24 -1.327 -4.829 -1.750 0.001 0.004 0.004